## Bond dissociation enthalpies, calculated (isolated molecules, 298.15 K, some bonds left out, ±2 kJ/mol)

### COC1CCC(S)C([N+](=O)[O-])C1

bond: radicals formed; bond dissociation enthalpy (kJ/mol)
- C-O: [CH3] + [O]C1CCC(S)C([N+](=O)[O-])C1; 358
- C-O: C[O] + O=[N+]([O-])C1C[CH]CCC1S; 363
- C-S: COC1CC[CH]C([N+](=O)[O-])C1 + [SH]; 312
- C-H: [CH2]OC1CCC(S)C([N+](=O)[O-])C1 + [H]; 403
- C-H: CO[C]1CCC(S)C([N+](=O)[O-])C1 + [H]; 401
- C-H: COC1[CH]CC(S)C([N+](=O)[O-])C1 + [H]; 421
- C-H: COC1C[CH]C(S)C([N+](=O)[O-])C1 + [H]; 417
- C-H: COC1CC[C](S)C([N+](=O)[O-])C1 + [H]; 391
- S-H: COC1CCC([S])C([N+](=O)[O-])C1 + [H]; 371
- C-H: COC1[CH]C([N+](=O)[O-])C(S)CC1 + [H]; 427
- C-N: COC1C[CH]C(S)CC1 + O=[N+][O-]; 260

### COC1CCC(SC)C(C2CC2)C1

- C-O: [CH3] + CSC1CCC([O])CC1C1CC1; 350
- C-O: C[O] + CSC1CC[CH]CC1C1CC1; 363
- C-S: COC1CC[CH]C(C2CC2)C1 + C[S]; 302
- C-S: COC1CCC([S])C(C2CC2)C1 + [CH3]; 304
- C-C: COC1C[CH]C(SC)CC1 + [CH]1CC1; 405
- C-H: [CH2]OC1CCC(SC)C(C2CC2)C1 + [H]; 398
- C-H: CO[C]1CCC(SC)C(C2CC2)C1 + [H]; 400
- C-H: COC1[CH]CC(SC)C(C2CC2)C1 + [H]; 416
- C-H: COC1C[CH]C(SC)C(C2CC2)C1 + [H]; 411
- C-H: COC1CC[C](SC)C(C2CC2)C1 + [H]; 388
- C-H: [CH2]SC1CCC(OC)CC1C1CC1 + [H]; 390
- C-H: COC1CCC(SC)[C](C2CC2)C1 + [H]; 400
- C-H: COC1CCC(SC)C([C]2CC2)C1 + [H]; 446
- C-H: COC1CCC(SC)C(C2[CH]C2)C1 + [H]; 454
- C-H: COC1[CH]C(C2CC2)C(SC)CC1 + [H]; 417